Isomers (calculated, gas phase, 298.15 K)

C17H28N6 (±0.04 eV):

isomer: enthalpy above the lowest of these (eV)
CC(C)[C@H]1C[C@H](NN)[C@@H]2CC[C@@H](C#Cc3cnn[nH]3)CC[C@H]2N1: 2.452
c1cc(/N=N/[C@H]2CCCC[C@H]3CCNC[C@]34CCCN[C@H]24)n[nH]1: 1.253
CN(C)c1nccc(/C=N/[C@H]2CNC[C@H]3NCCCCC[C@@H]32)n1: 0.000

C6H11NO3 (±0.009 eV):

CCC/C(CC(=O)O)=N\O: 0.011
CCC/C(CC(=O)O)=N/O: 0.000

C10H12BrNO2 (±0.03 eV):

COc1ccc(CC(=N)OCBr)cc1: 1.050
N[C@H](Cc1ccccc1)C(=O)OCBr: 0.088
Nc1ccc(CC(=O)C[C@H](O)Br)cc1: 0.021
NC(=O)[C@H](Br)CCOc1ccccc1: 0.000

C8H14O3 (±0.009 eV):

C=CO[C@H](/C=C\CCO)CO: 0.030
C=CO[C@H](/C=C/CCO)CO: 0.000